A distorted molecule, calculated positions (Å) and forces (kJ/mol/Å, ±0.9). Atoms in the order of the SMILES, hydrogens last

## O=C(O)C1=C[C@H](Cc2ccccc2)C1

Energy above the relaxed shape: 29.4 kJ/mol

atom x y z Fx Fy Fz
O1 -1.351 1.132 4.699 26.2 14.1 -20.4
C2 -1.501 1.291 3.512 -127.4 -18.4 26.0
O3 -2.649 1.832 2.998 74.4 -15.9 -42.2
C4 -0.583 0.841 2.475 47.0 69.9 60.5
C5 -0.524 0.955 1.147 -215.5 25.0 -135.7
C6 0.786 0.274 1.024 152.6 141.6 -31.3
C7 0.847 -1.024 0.284 -21.4 -154.3 8.7
C8 0.562 -0.842 -1.188 -48.9 -30.1 26.4
C9 -0.743 -0.986 -1.697 23.8 10.0 82.6
C10 -1.002 -0.771 -3.029 132.0 4.5 -91.9
C11 0.047 -0.451 -3.926 -52.6 52.4 4.3
C12 1.331 -0.263 -3.408 -105.3 -74.3 -4.7
C13 1.577 -0.509 -2.061 88.3 42.8 -8.6
C14 0.792 0.245 2.597 -13.5 -70.8 -70.7
H15 -3.234 2.043 3.726 -1.8 2.2 37.8
H16 -1.273 1.325 0.396 92.1 -32.9 78.4
H17 1.545 0.965 0.565 -37.6 -47.3 54.0
H18 0.059 -1.703 0.712 74.4 38.3 -28.3
H19 1.852 -1.514 0.424 -93.1 46.2 -6.7
H20 -1.557 -1.252 -1.018 25.7 5.4 -19.0
H21 -1.975 -0.907 -3.410 -95.8 -7.1 -31.1
H22 -0.172 -0.263 -5.003 23.8 -27.3 103.1
H23 2.120 -0.038 -4.074 71.3 29.3 -42.0
H24 2.607 -0.408 -1.690 -47.5 -5.4 -8.4
H25 0.821 -0.767 2.964 2.5 -34.7 33.8
H26 1.554 0.833 3.068 26.6 36.6 25.5